A distorted molecule: calculated positions (Å), displacements from the relaxed shape (Å), forces (eV/Å, ±0.009) and work on the way back, half of force times distance (eV); atoms in the order of the SMILES, hydrogens last

# C=COCF

atom x y z dx dy dz Fx Fy Fz work
C1 0.220 1.325 0.553 0.004 0.073 -0.144 1.658 -4.950 0.899 0.242
C2 -0.800 0.645 0.015 0.015 -0.095 -0.016 -2.181 8.910 0.695 0.445
O3 -0.873 -0.521 -0.405 0.038 -0.006 0.105 -6.241 -1.015 -0.735 0.154
C4 0.167 -1.196 -0.517 -0.085 0.056 0.053 4.654 -3.825 -5.912 0.462
F5 0.490 -1.830 0.556 -0.110 -0.100 -0.116 1.529 -1.370 3.434 0.215
H6 1.027 0.672 1.020 -0.078 -0.018 0.086 -0.680 0.975 -0.937 0.023
H7 0.188 2.239 0.984 0.045 -0.031 -0.056 -0.582 2.817 0.544 0.072
H8 -1.710 1.275 -0.336 0.014 -0.017 -0.181 1.364 -1.193 0.882 0.060
H9 0.985 -0.611 -0.990 -0.099 0.034 -0.062 0.124 -0.069 0.972 0.037
H10 -0.087 -1.948 -1.282 -0.138 0.156 -0.072 0.356 -0.280 0.157 0.052

Sum of the work: 1.762 eV. Energy above the relaxed shape: 1.652 eV